## Calculated vibrations (gas phase, harmonic)

### Cc1ccc(C(=O)O)cc1N(C)c1nnc2ccnnc2n1, C14H12N6O2

Harmonic vibrations (cm^-1): 21, 26, 46, 68, 84, 93, 108, 122, 157, 174, 182, 193, 235, 263, 275, 321, 338, 356, 386, 418, 445, 468, 483, 509, 533, 542, 574, 584, 598, 617, 634, 641, 703, 738, 743, 759, 776, 792, 817, 835, 854, 863, 907, 943, 961, 976, 987, 988, 1017, 1052, 1059, 1061, 1094, 1122, 1149, 1160, 1169, 1188, 1209, 1230, 1277, 1291, 1304, 1322, 1333, 1336, 1388, 1407, 1413, 1441, 1464, 1484, 1488, 1492, 1495, 1503, 1524, 1543, 1597, 1605, 1620, 1623, 1663, 1798, 3039, 3040, 3108, 3122, 3134, 3166, 3183, 3202, 3204, 3221, 3222, 3778
Zero-point energy: 159.4 kcal/mol
Entropy at 298.15 K (vibrations below 60 cm^-1 counted as 60): 583.7 J/(mol K)
Rotational constants (GHz): 0.739, 0.133, 0.130

### Cc1ccc(C(=O)O)cc1Oc1cccc(CCO)c1, C16H16O4

Harmonic vibrations (cm^-1): 19, 21, 33, 48, 73, 94, 98, 124, 154, 164, 200, 217, 246, 288, 303, 314, 351, 363, 374, 430, 442, 454, 472, 511, 527, 534, 578, 604, 624, 633, 654, 711, 717, 739, 753, 780, 787, 802, 858, 866, 888, 904, 916, 934, 954, 984, 991, 992, 1014, 1018, 1062, 1065, 1094, 1101, 1106, 1142, 1174, 1177, 1194, 1204, 1218, 1223, 1264, 1287, 1298, 1319, 1330, 1350, 1365, 1384, 1394, 1417, 1426, 1442, 1478, 1485, 1488, 1500, 1516, 1526, 1542, 1620, 1640, 1651, 1664, 1798, 3003, 3040, 3046, 3102, 3107, 3108, 3138, 3181, 3182, 3183, 3197, 3212, 3215, 3223, 3779, 3805
Zero-point energy: 181.6 kcal/mol
Entropy at 298.15 K (vibrations below 60 cm^-1 counted as 60): 580.7 J/(mol K)
Rotational constants (GHz): 0.563, 0.178, 0.172

### Cc1ccc(C(=O)O[C@@H]2CCCCN[C@@H]3CCCC[C@@H]32)o1, C17H25NO3

Harmonic vibrations (cm^-1): 19, 29, 40, 66, 84, 117, 130, 144, 148, 155, 209, 222, 224, 250, 266, 284, 299, 308, 318, 351, 386, 399, 418, 460, 477, 507, 523, 568, 613, 624, 641, 672, 678, 714, 750, 775, 789, 813, 827, 834, 848, 869, 881, 886, 910, 918, 937, 955, 964, 980, 986, 1005, 1013, 1022, 1039, 1053, 1058, 1067, 1077, 1084, 1104, 1121, 1154, 1160, 1168, 1176, 1180, 1225, 1234, 1241, 1259, 1265, 1275, 1280, 1295, 1311, 1327, 1330, 1347, 1357, 1369, 1373, 1378, 1384, 1390, 1395, 1396, 1398, 1409, 1411, 1418, 1421, 1423, 1482, 1483, 1484, 1487, 1492, 1496, 1501, 1503, 1504, 1514, 1515, 1589, 1648, 1759, 2934, 2987, 3010, 3016, 3018, 3025, 3030, 3033, 3038, 3048, 3053, 3064, 3065, 3069, 3073, 3074, 3076, 3082, 3084, 3088, 3114, 3146, 3260, 3278, 3554
Zero-point energy: 253.5 kcal/mol
Entropy at 298.15 K (vibrations below 60 cm^-1 counted as 60): 592.5 J/(mol K)
Rotational constants (GHz): 0.444, 0.202, 0.189

### Cc1ccc(C(=O)O[C@@H]2CCCCN[C@H]3CCCC[C@@H]32)o1, C17H25NO3

Harmonic vibrations (cm^-1): 25, 39, 41, 73, 94, 100, 114, 130, 154, 182, 206, 212, 253, 258, 268, 275, 310, 321, 338, 350, 383, 419, 440, 442, 472, 483, 500, 536, 601, 615, 621, 641, 675, 740, 761, 774, 796, 812, 813, 838, 854, 880, 887, 888, 925, 933, 951, 961, 971, 984, 987, 1006, 1020, 1029, 1039, 1061, 1067, 1073, 1089, 1097, 1115, 1121, 1150, 1168, 1172, 1185, 1206, 1217, 1237, 1240, 1258, 1265, 1269, 1282, 1290, 1318, 1320, 1341, 1344, 1353, 1361, 1373, 1375, 1379, 1386, 1393, 1395, 1399, 1405, 1410, 1417, 1421, 1445, 1484, 1489, 1491, 1492, 1496, 1497, 1497, 1501, 1505, 1509, 1517, 1589, 1648, 1761, 2928, 2992, 3002, 3011, 3016, 3018, 3025, 3032, 3039, 3046, 3049, 3061, 3070, 3074, 3075, 3079, 3080, 3090, 3093, 3116, 3125, 3148, 3261, 3277, 3539
Zero-point energy: 253.8 kcal/mol
Entropy at 298.15 K (vibrations below 60 cm^-1 counted as 60): 592.5 J/(mol K)
Rotational constants (GHz): 0.512, 0.176, 0.142

### Cc1ccc(C(=O)O[C@@H]2CCCCN[C@H]3CCCC[C@H]32)o1, C17H25NO3

Harmonic vibrations (cm^-1): 21, 24, 44, 64, 89, 108, 126, 145, 154, 160, 188, 227, 230, 261, 270, 289, 315, 328, 339, 374, 397, 408, 434, 456, 476, 506, 515, 572, 593, 612, 623, 640, 672, 740, 774, 783, 800, 810, 817, 845, 851, 866, 881, 887, 903, 913, 927, 942, 966, 982, 990, 1004, 1015, 1038, 1041, 1046, 1062, 1068, 1083, 1086, 1112, 1130, 1137, 1164, 1175, 1180, 1187, 1211, 1235, 1238, 1255, 1267, 1274, 1286, 1298, 1306, 1326, 1333, 1341, 1347, 1363, 1372, 1375, 1382, 1388, 1390, 1400, 1404, 1407, 1411, 1420, 1424, 1440, 1478, 1484, 1484, 1488, 1493, 1496, 1498, 1501, 1503, 1511, 1514, 1576, 1641, 1782, 2896, 2997, 3018, 3018, 3024, 3025, 3030, 3035, 3047, 3050, 3052, 3058, 3066, 3067, 3077, 3077, 3083, 3099, 3110, 3117, 3118, 3147, 3260, 3276, 3544
Zero-point energy: 253.7 kcal/mol
Entropy at 298.15 K (vibrations below 60 cm^-1 counted as 60): 591.4 J/(mol K)
Rotational constants (GHz): 0.575, 0.167, 0.145

### Cc1ccc(C(=O)OCS(C)(=O)=O)cc1, C10H12O4S

Harmonic vibrations (cm^-1): 21, 25, 38, 40, 86, 103, 146, 206, 212, 235, 267, 289, 329, 340, 372, 413, 414, 456, 480, 502, 544, 620, 645, 696, 706, 763, 766, 808, 842, 856, 862, 953, 970, 986, 1000, 1009, 1012, 1029, 1045, 1064, 1130, 1140, 1186, 1202, 1243, 1279, 1296, 1333, 1340, 1350, 1364, 1389, 1418, 1439, 1446, 1454, 1463, 1497, 1500, 1552, 1622, 1662, 1781, 3042, 3064, 3092, 3110, 3134, 3168, 3170, 3182, 3183, 3184, 3210, 3220
Zero-point energy: 131.5 kcal/mol
Entropy at 298.15 K (vibrations below 60 cm^-1 counted as 60): 517.2 J/(mol K)
Rotational constants (GHz): 1.558, 0.234, 0.221